Reaction enthalpies from bond strengths (calculated, isolated molecules, 298.15 K, bond dissociation enthalpies in kcal/mol, ±0.5 kcal/mol):

C#Cc1coc(C(C)=O)n1 + O -> CO + C#Cc1coc(C=O)n1: ΔH 23.1 kcal/mol
  broken: C-C in C#Cc1coc(C(C)=O)n1 89.7, O-H in O 118.6
  formed: C-O in CO 91.8, C-H in C#Cc1coc(C=O)n1 93.4